**Computed interaction energies (isolated molecules, molecules kept rigid in the shapes that they have in contact, zero with the same shapes far apart, ±0.1 kcal/mol)**

C[C@@H]1CCO1 and hydrogen bromide, Br, O···Br:

{"distance_angstrom": 2.70, "interaction_energy_kcal_per_mol": -2.5}
{"distance_angstrom": 2.90, "interaction_energy_kcal_per_mol": -7.8}
{"distance_angstrom": 3.10, "interaction_energy_kcal_per_mol": -8.9}
{"distance_angstrom": 3.30, "interaction_energy_kcal_per_mol": -8.3}
{"distance_angstrom": 3.50, "interaction_energy_kcal_per_mol": -7.1}
{"distance_angstrom": 3.80, "interaction_energy_kcal_per_mol": -5.3}
{"distance_angstrom": 4.10, "interaction_energy_kcal_per_mol": -3.8}
{"distance_angstrom": 4.60, "interaction_energy_kcal_per_mol": -2.1}
{"distance_angstrom": 5.10, "interaction_energy_kcal_per_mol": -1.3}
{"distance_angstrom": 6.10, "interaction_energy_kcal_per_mol": -0.5}
{"distance_angstrom": 7.10, "interaction_energy_kcal_per_mol": -0.2}
{"distance_angstrom": 9.10, "interaction_energy_kcal_per_mol": -0.1}

NC(=O)CF and methyl formate, COC=O, H···O:

{"distance_angstrom": 1.56, "interaction_energy_kcal_per_mol": -3.1}
{"distance_angstrom": 1.76, "interaction_energy_kcal_per_mol": -7.3}
{"distance_angstrom": 1.96, "interaction_energy_kcal_per_mol": -8.2}
{"distance_angstrom": 2.16, "interaction_energy_kcal_per_mol": -7.7}
{"distance_angstrom": 2.36, "interaction_energy_kcal_per_mol": -6.7}
{"distance_angstrom": 2.66, "interaction_energy_kcal_per_mol": -5.2}
{"distance_angstrom": 2.96, "interaction_energy_kcal_per_mol": -3.9}
{"distance_angstrom": 3.46, "interaction_energy_kcal_per_mol": -2.4}
{"distance_angstrom": 3.96, "interaction_energy_kcal_per_mol": -1.6}
{"distance_angstrom": 4.96, "interaction_energy_kcal_per_mol": -0.8}
{"distance_angstrom": 5.96, "interaction_energy_kcal_per_mol": -0.4}
{"distance_angstrom": 7.96, "interaction_energy_kcal_per_mol": -0.2}

C[C@@H](N)[S@@](C)=O and hydrogen fluoride, F, O···H:

{"distance_angstrom": 1.21, "interaction_energy_kcal_per_mol": -2.0}
{"distance_angstrom": 1.41, "interaction_energy_kcal_per_mol": -12.2}
{"distance_angstrom": 1.61, "interaction_energy_kcal_per_mol": -14.3}
{"distance_angstrom": 1.81, "interaction_energy_kcal_per_mol": -13.3}
{"distance_angstrom": 2.01, "interaction_energy_kcal_per_mol": -11.2}
{"distance_angstrom": 2.31, "interaction_energy_kcal_per_mol": -8.1}
{"distance_angstrom": 2.61, "interaction_energy_kcal_per_mol": -5.7}
{"distance_angstrom": 3.11, "interaction_energy_kcal_per_mol": -3.0}
{"distance_angstrom": 3.61, "interaction_energy_kcal_per_mol": -1.7}
{"distance_angstrom": 4.61, "interaction_energy_kcal_per_mol": -0.7}
{"distance_angstrom": 5.61, "interaction_energy_kcal_per_mol": -0.3}
{"distance_angstrom": 7.61, "interaction_energy_kcal_per_mol": -0.2}

C=C/C=C/CF and ethane, CC, C···C:

{"distance_angstrom": 3.30, "interaction_energy_kcal_per_mol": -1.0}
{"distance_angstrom": 3.50, "interaction_energy_kcal_per_mol": -1.9}
{"distance_angstrom": 3.70, "interaction_energy_kcal_per_mol": -2.2}
{"distance_angstrom": 3.90, "interaction_energy_kcal_per_mol": -2.0}
{"distance_angstrom": 4.10, "interaction_energy_kcal_per_mol": -1.8}
{"distance_angstrom": 4.40, "interaction_energy_kcal_per_mol": -1.4}
{"distance_angstrom": 4.70, "interaction_energy_kcal_per_mol": -1.0}
{"distance_angstrom": 5.20, "interaction_energy_kcal_per_mol": -0.6}
{"distance_angstrom": 5.70, "interaction_energy_kcal_per_mol": -0.3}
{"distance_angstrom": 6.70, "interaction_energy_kcal_per_mol": -0.1}
{"distance_angstrom": 7.70, "interaction_energy_kcal_per_mol": -0.1}
{"distance_angstrom": 9.70, "interaction_energy_kcal_per_mol": 0.0}

aniline, Nc1ccccc1 and indole, c1ccc2[nH]ccc2c1, C···C:

{"distance_angstrom": 2.85, "interaction_energy_kcal_per_mol": -4.3}
{"distance_angstrom": 3.05, "interaction_energy_kcal_per_mol": -8.1}
{"distance_angstrom": 3.25, "interaction_energy_kcal_per_mol": -8.9}
{"distance_angstrom": 3.45, "interaction_energy_kcal_per_mol": -8.4}
{"distance_angstrom": 3.65, "interaction_energy_kcal_per_mol": -7.5}
{"distance_angstrom": 3.95, "interaction_energy_kcal_per_mol": -5.8}
{"distance_angstrom": 4.25, "interaction_energy_kcal_per_mol": -4.4}
{"distance_angstrom": 4.75, "interaction_energy_kcal_per_mol": -2.8}
{"distance_angstrom": 5.25, "interaction_energy_kcal_per_mol": -1.8}
{"distance_angstrom": 6.25, "interaction_energy_kcal_per_mol": -0.8}
{"distance_angstrom": 7.25, "interaction_energy_kcal_per_mol": -0.4}
{"distance_angstrom": 9.25, "interaction_energy_kcal_per_mol": -0.1}

OC=O and carbon disulfide, S=C=S, H···S:

{"distance_angstrom": 2.15, "interaction_energy_kcal_per_mol": -0.7}
{"distance_angstrom": 2.35, "interaction_energy_kcal_per_mol": -2.4}
{"distance_angstrom": 2.55, "interaction_energy_kcal_per_mol": -2.8}
{"distance_angstrom": 2.75, "interaction_energy_kcal_per_mol": -2.6}
{"distance_angstrom": 2.95, "interaction_energy_kcal_per_mol": -2.2}
{"distance_angstrom": 3.25, "interaction_energy_kcal_per_mol": -1.6}
{"distance_angstrom": 3.55, "interaction_energy_kcal_per_mol": -1.1}
{"distance_angstrom": 4.05, "interaction_energy_kcal_per_mol": -0.6}
{"distance_angstrom": 4.55, "interaction_energy_kcal_per_mol": -0.3}
{"distance_angstrom": 5.55, "interaction_energy_kcal_per_mol": -0.1}
{"distance_angstrom": 6.55, "interaction_energy_kcal_per_mol": -0.1}
{"distance_angstrom": 8.55, "interaction_energy_kcal_per_mol": 0.0}